Isomers (computed, isolated molecules, 298.15 K):

C4H7NO3S (±0.19 kcal/mol):

| isomer | enthalpy above the lowest of these (kcal/mol) |
| --- | --- |
| C[S@](=O)[C@@](O)(C#N)CO | 1.8 |
| C[S@](=O)[C@](O)(C#N)CO | 0.0 |

C9H13F3O2 (±0.6 kcal/mol):

| isomer | enthalpy above the lowest of these (kcal/mol) |
| --- | --- |
| C=C(CO/C=C/C(C)C)OC(F)(F)F | 58.8 |
| C=CO[C@H](/C=C/C(C)C)OC(F)(F)F | 54.2 |
| CC(C)(C)/C=C/[C@H](C=O)OC(F)(F)F | 40.5 |
| C=C[C@H](OC(=O)CC(C)C)C(F)(F)F | 26.8 |
| COC(=O)[C@H]1CCCC[C@@H]1C(F)(F)F | 6.5 |
| COC(=O)[C@H]1CCC[C@@H](C(F)(F)F)C1 | 5.3 |
| CC(=O)O[C@H]1CCCC[C@@H]1C(F)(F)F | 2.3 |
| CC(=O)O[C@H]1CCC[C@H](C(F)(F)F)C1 | 0.0 |

C8H12F2O (±0.2 kcal/mol):

| isomer | enthalpy above the lowest of these (kcal/mol) |
| --- | --- |
| OC[C@H]1CCC=C[C@H]1C(F)F | 0.3 |
| OC[C@H]1CCC=C[C@@H]1C(F)F | 0.0 |

C10H20O2SSi (±0.6 kcal/mol):

| isomer | enthalpy above the lowest of these (kcal/mol) |
| --- | --- |
| C=C[C@H](OC/C=C/[S@](C)=O)[Si](C)(C)C | 50.2 |
| C[Si](C)(C)[C@H]1CCC=C[C@@H]1S(C)(=O)=O | 3.2 |
| C[Si](C)(C)[C@]12SC[C@H]1CC[C@]2(O)CO | 0.0 |

C8H16FNO2 (±0.5 kcal/mol):

| isomer | enthalpy above the lowest of these (kcal/mol) |
| --- | --- |
| OC[C@H]1CC[C@@H]([C@@H](O)F)CCN1 | 0.6 |
| OC[C@H]1CCCCCN1[C@@H](O)F | 0.0 |

C7H12O3Si (±0.2 kcal/mol):

| isomer | enthalpy above the lowest of these (kcal/mol) |
| --- | --- |
| C=C[C@H]([SiH3])OC(=O)C[C@H]1CO1 | 0.1 |
| C=C[C@H]([SiH3])OC(=O)C[C@@H]1CO1 | 0.0 |

C13H25BBrFN6O2 (±0.3 kcal/mol):

| isomer | enthalpy above the lowest of these (kcal/mol) |
| --- | --- |
| CC[C@H](CC[C@H](CN1C[C@H](N)C[C@H](Br)C1)B(O)O)n1nnc(F)n1 | 8.7 |
| CC[C@H](CC[C@H](CN1C[C@H](N)C[C@@H](Br)C1)B(O)O)n1nnc(F)n1 | 6.8 |
| CC[C@H](CC[C@H](CN1C[C@@H](N)C[C@@H](Br)C1)B(O)O)n1nnc(F)n1 | 3.8 |
| CC[C@H](CC[C@H](CN1C[C@@H](N)C[C@H](Br)C1)B(O)O)n1nnc(F)n1 | 0.0 |

C4H10O2SSi (±0.4 kcal/mol):

| isomer | enthalpy above the lowest of these (kcal/mol) |
| --- | --- |
| CSCO[SiH2][C@H]1CO1 | 36.5 |
| C=C[SiH2]OC[S@](C)=O | 33.5 |
| CC(=O)OCSC[SiH3] | 23.0 |
| CS[SiH2]OC[C@H]1CO1 | 16.8 |
| CC(=O)C[SiH2]OCS | 0.1 |
| COC(=O)C[SiH2]SC | 0.0 |